**Bonds broken and formed, calculated (isolated molecules, 298.15 K, bond dissociation enthalpies in kJ/mol, ±2 kJ/mol)**

COCCC(N)(C#N)C(C)=O + hydrogen fluoride, F -> CC(=O)C(N)(C#N)CF + dimethyl ether, COC
Broken: C-C in COCCC(N)(C#N)C(C)=O 371, F-H in hydrogen fluoride, F 570
Formed: C-F in CC(=O)C(N)(C#N)CF 466, C-H in dimethyl ether, COC 402
ΔH = 941 - 868 = 73 kJ/mol